Conformers (calculated, isolated molecules, atoms numbered as in the SMILES, hydrogens last, ±0.4 kJ/mol)

Cc1ccc(/N=C\C=C\c2ccc(F)cc2)cc1

conformer: shape | energy above the lowest (kJ/mol)
1: C4-C5-N6-C7 67°; N6-C7-C8-C9 -179°; C8-C9-C10-C11 177° | 0.0
2: C4-C5-N6-C7 -67°; N6-C7-C8-C9 180°; C8-C9-C10-C11 -177° | 0.0
3: C4-C5-N6-C7 -63°; N6-C7-C8-C9 178°; C8-C9-C10-C11 179° | 0.1
4: C4-C5-N6-C7 -60°; N6-C7-C8-C9 177°; C8-C9-C10-C11 -2° | 0.3
5: C4-C5-N6-C7 91°; N6-C7-C8-C9 178°; C8-C9-C10-C11 -7° | 1.0

Cc1ccc(/N=C/C=C/c2ccncc2)cc1

1: C4-C5-N6-C7 -141°; N6-C7-C8-C9 -179°; C8-C9-C10-C11 -178° | 0.0
2: C4-C5-N6-C7 40°; N6-C7-C8-C9 6°; C8-C9-C10-C11 10° | 10.6
3: C4-C5-N6-C7 38°; N6-C7-C8-C9 -1°; C8-C9-C10-C11 -8° | 10.6